Bond dissociation enthalpies, computed (gas phase, 298.15 K, ±0.4 kcal/mol)

N#Cc1ccc(CCCO)cc1

{"bond": "C-C", "radicals_formed": "[CH2]c1ccc(C#N)cc1 + [CH2]CO", "bond_dissociation_enthalpy_kcal_per_mol": 77.9}
{"bond": "C-C", "radicals_formed": "[CH2]Cc1ccc(C#N)cc1 + [CH2]O", "bond_dissociation_enthalpy_kcal_per_mol": 87.7}
{"bond": "C-H", "radicals_formed": "N#Cc1ccc([CH]CCO)cc1 + hydrogen atom, [H]", "bond_dissociation_enthalpy_kcal_per_mol": 88.2}
{"bond": "C-O", "radicals_formed": "[CH2]CCc1ccc(C#N)cc1 + hydroxyl radical, [OH]", "bond_dissociation_enthalpy_kcal_per_mol": 95.0}
{"bond": "C-H", "radicals_formed": "N#Cc1ccc(CC[CH]O)cc1 + hydrogen atom, [H]", "bond_dissociation_enthalpy_kcal_per_mol": 95.2}
{"bond": "C-H", "radicals_formed": "N#Cc1ccc(C[CH]CO)cc1 + hydrogen atom, [H]", "bond_dissociation_enthalpy_kcal_per_mol": 99.9}
{"bond": "C-C", "radicals_formed": "N#Cc1cc[c]cc1 + [CH2]CCO", "bond_dissociation_enthalpy_kcal_per_mol": 104.7}
{"bond": "O-H", "radicals_formed": "N#Cc1ccc(CCC[O])cc1 + hydrogen atom, [H]", "bond_dissociation_enthalpy_kcal_per_mol": 105.3}
{"bond": "C-H", "radicals_formed": "N#Cc1c[c]c(CCCO)cc1 + hydrogen atom, [H]", "bond_dissociation_enthalpy_kcal_per_mol": 113.4}
{"bond": "C-H", "radicals_formed": "N#Cc1[c]cc(CCCO)cc1 + hydrogen atom, [H]", "bond_dissociation_enthalpy_kcal_per_mol": 114.2}
{"bond": "C-C", "radicals_formed": "[C]#N + OCCCc1cc[c]cc1", "bond_dissociation_enthalpy_kcal_per_mol": 134.6}

N#Cc1ccc(CCN)cc1

{"bond": "C-C", "radicals_formed": "[CH2]c1ccc(C#N)cc1 + [CH2]N", "bond_dissociation_enthalpy_kcal_per_mol": 70.5}
{"bond": "C-N", "radicals_formed": "[CH2]Cc1ccc(C#N)cc1 + amino radical, [NH2]", "bond_dissociation_enthalpy_kcal_per_mol": 86.8}
{"bond": "C-H", "radicals_formed": "N#Cc1ccc([CH]CN)cc1 + hydrogen atom, [H]", "bond_dissociation_enthalpy_kcal_per_mol": 88.8}
{"bond": "C-H", "radicals_formed": "N#Cc1ccc(C[CH]N)cc1 + hydrogen atom, [H]", "bond_dissociation_enthalpy_kcal_per_mol": 92.0}
{"bond": "N-H", "radicals_formed": "N#Cc1ccc(CC[NH])cc1 + hydrogen atom, [H]", "bond_dissociation_enthalpy_kcal_per_mol": 100.3}
{"bond": "C-C", "radicals_formed": "N#Cc1cc[c]cc1 + [CH2]CN", "bond_dissociation_enthalpy_kcal_per_mol": 104.7}
{"bond": "C-H", "radicals_formed": "N#Cc1c[c]c(CCN)cc1 + hydrogen atom, [H]", "bond_dissociation_enthalpy_kcal_per_mol": 113.1}
{"bond": "C-H", "radicals_formed": "N#Cc1[c]cc(CCN)cc1 + hydrogen atom, [H]", "bond_dissociation_enthalpy_kcal_per_mol": 114.3}
{"bond": "C-C", "radicals_formed": "[C]#N + NCCc1cc[c]cc1", "bond_dissociation_enthalpy_kcal_per_mol": 134.3}

NC(=O)CCCCO

{"bond": "C-C", "radicals_formed": "[CH2]C(N)=O + [CH2]CCO", "bond_dissociation_enthalpy_kcal_per_mol": 89.5}
{"bond": "C-C", "radicals_formed": "[CH2]CCC(N)=O + [CH2]O", "bond_dissociation_enthalpy_kcal_per_mol": 89.6}
{"bond": "C-C", "radicals_formed": "N[C]=O + [CH2]CCCO", "bond_dissociation_enthalpy_kcal_per_mol": 90.7}
{"bond": "C-C", "radicals_formed": "[CH2]CC(N)=O + [CH2]CO", "bond_dissociation_enthalpy_kcal_per_mol": 92.7}
{"bond": "C-H", "radicals_formed": "NC(=O)[CH]CCCO + hydrogen atom, [H]", "bond_dissociation_enthalpy_kcal_per_mol": 93.0}
{"bond": "C-H", "radicals_formed": "NC(=O)CCC[CH]O + hydrogen atom, [H]", "bond_dissociation_enthalpy_kcal_per_mol": 93.6}
{"bond": "C-O", "radicals_formed": "[CH2]CCCC(N)=O + hydroxyl radical, [OH]", "bond_dissociation_enthalpy_kcal_per_mol": 97.2}
{"bond": "C-H", "radicals_formed": "NC(=O)C[CH]CCO + hydrogen atom, [H]", "bond_dissociation_enthalpy_kcal_per_mol": 98.8}
{"bond": "C-H", "radicals_formed": "NC(=O)CC[CH]CO + hydrogen atom, [H]", "bond_dissociation_enthalpy_kcal_per_mol": 99.5}
{"bond": "C-N", "radicals_formed": "amino radical, [NH2] + O=[C]CCCCO", "bond_dissociation_enthalpy_kcal_per_mol": 100.8}
{"bond": "O-H", "radicals_formed": "NC(=O)CCCC[O] + hydrogen atom, [H]", "bond_dissociation_enthalpy_kcal_per_mol": 107.3}
{"bond": "N-H", "radicals_formed": "[NH]C(=O)CCCCO + hydrogen atom, [H]", "bond_dissociation_enthalpy_kcal_per_mol": 113.4}

NC(=O)CCCCl

{"bond": "C-Cl", "radicals_formed": "[CH2]CCC(N)=O + chlorine atom, [Cl]", "bond_dissociation_enthalpy_kcal_per_mol": 86.4}
{"bond": "C-C", "radicals_formed": "[CH2]C(N)=O + [CH2]CCl", "bond_dissociation_enthalpy_kcal_per_mol": 87.4}
{"bond": "C-C", "radicals_formed": "N[C]=O + [CH2]CCCl", "bond_dissociation_enthalpy_kcal_per_mol": 88.8}
{"bond": "C-C", "radicals_formed": "[CH2]CC(N)=O + [CH2]Cl", "bond_dissociation_enthalpy_kcal_per_mol": 90.1}
{"bond": "C-H", "radicals_formed": "NC(=O)[CH]CCCl + hydrogen atom, [H]", "bond_dissociation_enthalpy_kcal_per_mol": 95.3}
{"bond": "C-H", "radicals_formed": "NC(=O)CC[CH]Cl + hydrogen atom, [H]", "bond_dissociation_enthalpy_kcal_per_mol": 98.2}
{"bond": "C-H", "radicals_formed": "NC(=O)C[CH]CCl + hydrogen atom, [H]", "bond_dissociation_enthalpy_kcal_per_mol": 98.8}
{"bond": "C-N", "radicals_formed": "amino radical, [NH2] + O=[C]CCCCl", "bond_dissociation_enthalpy_kcal_per_mol": 99.5}
{"bond": "N-H", "radicals_formed": "[NH]C(=O)CCCCl + hydrogen atom, [H]", "bond_dissociation_enthalpy_kcal_per_mol": 112.6}

NC(=O)CCCl

{"bond": "C-Cl", "radicals_formed": "[CH2]CC(N)=O + chlorine atom, [Cl]", "bond_dissociation_enthalpy_kcal_per_mol": 84.7}
{"bond": "C-C", "radicals_formed": "[CH2]C(N)=O + [CH2]Cl", "bond_dissociation_enthalpy_kcal_per_mol": 85.2}
{"bond": "C-C", "radicals_formed": "N[C]=O + [CH2]CCl", "bond_dissociation_enthalpy_kcal_per_mol": 86.7}
{"bond": "C-H", "radicals_formed": "NC(=O)[CH]CCl + hydrogen atom, [H]", "bond_dissociation_enthalpy_kcal_per_mol": 95.3}
{"bond": "C-H", "radicals_formed": "NC(=O)C[CH]Cl + hydrogen atom, [H]", "bond_dissociation_enthalpy_kcal_per_mol": 97.7}
{"bond": "C-N", "radicals_formed": "amino radical, [NH2] + O=[C]CCCl", "bond_dissociation_enthalpy_kcal_per_mol": 99.3}
{"bond": "N-H", "radicals_formed": "[NH]C(=O)CCCl + hydrogen atom, [H]", "bond_dissociation_enthalpy_kcal_per_mol": 112.5}

NC(=O)CCF

{"bond": "C-C", "radicals_formed": "N[C]=O + [CH2]CF", "bond_dissociation_enthalpy_kcal_per_mol": 88.2}
{"bond": "C-C", "radicals_formed": "[CH2]C(N)=O + [CH2]F", "bond_dissociation_enthalpy_kcal_per_mol": 88.9}
{"bond": "C-H", "radicals_formed": "NC(=O)[CH]CF + hydrogen atom, [H]", "bond_dissociation_enthalpy_kcal_per_mol": 96.5}
{"bond": "C-H", "radicals_formed": "NC(=O)C[CH]F + hydrogen atom, [H]", "bond_dissociation_enthalpy_kcal_per_mol": 99.8}
{"bond": "C-N", "radicals_formed": "amino radical, [NH2] + O=[C]CCF", "bond_dissociation_enthalpy_kcal_per_mol": 100.0}
{"bond": "N-H", "radicals_formed": "[NH]C(=O)CCF + hydrogen atom, [H]", "bond_dissociation_enthalpy_kcal_per_mol": 112.9}
{"bond": "C-F", "radicals_formed": "[CH2]CC(N)=O + fluorine atom, [F]", "bond_dissociation_enthalpy_kcal_per_mol": 113.2}

NC(=O)CCO

{"bond": "C-C", "radicals_formed": "[CH2]C(N)=O + [CH2]O", "bond_dissociation_enthalpy_kcal_per_mol": 86.3}
{"bond": "C-C", "radicals_formed": "N[C]=O + [CH2]CO", "bond_dissociation_enthalpy_kcal_per_mol": 90.4}
{"bond": "C-H", "radicals_formed": "NC(=O)C[CH]O + hydrogen atom, [H]", "bond_dissociation_enthalpy_kcal_per_mol": 94.1}
{"bond": "C-H", "radicals_formed": "NC(=O)[CH]CO + hydrogen atom, [H]", "bond_dissociation_enthalpy_kcal_per_mol": 96.4}
{"bond": "C-O", "radicals_formed": "[CH2]CC(N)=O + hydroxyl radical, [OH]", "bond_dissociation_enthalpy_kcal_per_mol": 97.1}
{"bond": "C-N", "radicals_formed": "amino radical, [NH2] + O=[C]CCO", "bond_dissociation_enthalpy_kcal_per_mol": 100.3}
{"bond": "O-H", "radicals_formed": "NC(=O)CC[O] + hydrogen atom, [H]", "bond_dissociation_enthalpy_kcal_per_mol": 107.3}
{"bond": "N-H", "radicals_formed": "[NH]C(=O)CCO + hydrogen atom, [H]", "bond_dissociation_enthalpy_kcal_per_mol": 113.3}

NC(=O)CCON=O

{"bond": "N-O", "radicals_formed": "NC(=O)CC[O] + [N]=O", "bond_dissociation_enthalpy_kcal_per_mol": 40.7}
{"bond": "C-O", "radicals_formed": "[CH2]CC(N)=O + [O]N=O", "bond_dissociation_enthalpy_kcal_per_mol": 59.9}
{"bond": "C-C", "radicals_formed": "[CH2]C(N)=O + [CH2]ON=O", "bond_dissociation_enthalpy_kcal_per_mol": 84.5}
{"bond": "C-C", "radicals_formed": "N[C]=O + [CH2]CON=O", "bond_dissociation_enthalpy_kcal_per_mol": 87.9}
{"bond": "C-H", "radicals_formed": "NC(=O)[CH]CON=O + hydrogen atom, [H]", "bond_dissociation_enthalpy_kcal_per_mol": 96.1}
{"bond": "C-H", "radicals_formed": "NC(=O)C[CH]ON=O + hydrogen atom, [H]", "bond_dissociation_enthalpy_kcal_per_mol": 96.2}
{"bond": "C-N", "radicals_formed": "amino radical, [NH2] + O=[C]CCON=O", "bond_dissociation_enthalpy_kcal_per_mol": 99.6}
{"bond": "N-H", "radicals_formed": "[NH]C(=O)CCON=O + hydrogen atom, [H]", "bond_dissociation_enthalpy_kcal_per_mol": 112.7}